# Bonds broken and formed (computed, isolated molecules, 298.15 K, bond dissociation enthalpies in kJ/mol, ±2 kJ/mol)

C#Cc1ccc(S)s1 + hydrogen sulfide (S) -> Sc1ccc(S)s1 + acetylene (C#C); broken C-C in C#Cc1ccc(S)s1 600, S-H in hydrogen sulfide (S) 380; formed C-S in Sc1ccc(S)s1 381, C-H in acetylene (C#C) 557; ΔH 980 - 938 = 42 kJ/mol

C=Cc1ccc(C#N)s1 + hydrogen sulfide (S) -> C=CS + 2-cyanothiophene (N#Cc1cccs1); broken C-C in C=Cc1ccc(C#N)s1 512, S-H in hydrogen sulfide (S) 380; formed C-S in C=CS 361, C-H in 2-cyanothiophene (N#Cc1cccs1) 494; ΔH 892 - 855 = 37 kJ/mol

CC(=O)c1ccc(F)s1 + hydrogen sulfide (S) -> Fc1ccc(S)s1 + acetaldehyde (CC=O); broken C-C in CC(=O)c1ccc(F)s1 439, S-H in hydrogen sulfide (S) 380; formed C-S in Fc1ccc(S)s1 386, C-H in acetaldehyde (CC=O) 373; ΔH 819 - 759 = 60 kJ/mol

CN(C)c1ccc(F)s1 + chlorine (ClCl) -> hydrogen chloride (Cl) + CN(C)c1cc(Cl)c(F)s1; broken H-C in CN(C)c1ccc(F)s1 491, Cl-Cl in chlorine (ClCl) 242; formed H-Cl in hydrogen chloride (Cl) 431, C-Cl in CN(C)c1cc(Cl)c(F)s1 412; ΔH 733 - 843 = -110 kJ/mol

COc1ccc(C#N)s1 + methane (C) -> COc1ccc(C)s1 + hydrogen cyanide (C#N); broken C-C in COc1ccc(C#N)s1 579, C-H in methane (C) 438; formed C-C in COc1ccc(C)s1 453, C-H in hydrogen cyanide (C#N) 528; ΔH 1017 - 981 = 36 kJ/mol